Bond dissociation enthalpy by substituent, calculated (isolated molecules, 298.15 K, ±2 kJ/mol)

substituent    molecule            product                      bond dissociation enthalpy (kJ/mol)
methylthio     CSC(CO)CC1CCC1      CSC([CH]C1CCC1)CO + [H]      402.3
methoxy        COC(CO)CC1CCC1      COC([CH]C1CCC1)CO + [H]      407.8
hydroxymethyl  OCC(CO)CC1CCC1      OCC([CH]C1CCC1)CO + [H]      409.0
cyclobutyl     OCC(CC1CCC1)C1CCC1  OCC([CH]C1CCC1)C1CCC1 + [H]  409.8
H              OCCCC1CCC1          OCC[CH]C1CCC1 + [H]          412.2
cyanomethyl    N#CCC(CO)CC1CCC1    N#CCC([CH]C1CCC1)CO + [H]    413.6
hydroxy        OCC(O)CC1CCC1       OCC(O)[CH]C1CCC1 + [H]       415.3